## Proton affinities, computed (isolated molecules, 298.15 K, machine-learned potential, ±2 kJ/mol)

### FC(F)C12CCC1SC2

ion formed,atom,proton affinity (kJ/mol)
FC(F)C12CCC1[SH+]C2,S,822

### FC(F)C1CC(S)CN1

ion formed,atom,proton affinity (kJ/mol)
FC(F)C1CC(S)C[NH2+]1,N,923
FC(F)C1CC([SH2+])CN1,S,822